Geometry of CC(=O)O[C@H](NCN)C(=O)O, C5H10N2O4, calculated (gas phase, Å, at the energy minimum):

Rotational constants (GHz): 1.878, 0.789, 0.637

21
CC(=O)O[C@H](NCN)C(=O)O
C 1.09 -0.98 0.81
C -0.27 -0.33 0.43
C -0.96 -2.39 -2.50
H 1.37 2.89 1.54
O -0.94 -1.18 -0.49
H -0.67 -3.35 -2.07
H 0.37 2.58 2.78
C -0.32 -1.31 -1.68
O 1.37 -2.10 0.49
O 1.88 -0.23 1.57
H -1.32 1.84 1.53
H 1.47 0.66 1.75
H -0.61 -2.32 -3.52
O 0.62 -0.64 -2.02
H -0.88 -0.36 1.33
H 0.47 1.20 -0.71
H -0.63 3.00 0.40
N 0.69 2.23 1.89
N -0.24 1.03 -0.02
H -2.04 -2.31 -2.45
C -0.44 2.07 0.94